Isomers of C15H19NOSi (calculated, isolated molecules, 298.15 K, ±3 kJ/mol):

isomer: relative enthalpy (kJ/mol)
- CC(=O)Nc1cccc2c([Si](C)(C)C)cccc12: 0
- C[Si](C)(C)c1cccnc1OCc1ccccc1: 81
- C=C(c1ccccc1Oc1cc[nH]c1)[Si](C)(C)C: 195